## Geometry and vibrations of O/N=C\C1(COc2nc(F)cs2)CCCCCC1, C12H17FN2O2S (calculated, gas phase, Å, at the energy minimum)

Vibrational wavenumbers, cm⁻¹: 19, 28, 50, 69, 98, 125, 132, 164, 212, 226, 245, 248, 263, 285, 307, 333, 349, 394, 402, 423, 451, 485, 498, 518, 561, 575, 601, 645, 674, 676, 706, 773, 804, 821, 842, 856, 866, 869, 890, 905, 932, 969, 973, 983, 1012, 1025, 1031, 1079, 1097, 1103, 1128, 1149, 1168, 1193, 1233, 1237, 1258, 1285, 1292, 1300, 1323, 1332, 1354, 1366, 1382, 1385, 1387, 1393, 1399, 1401, 1404, 1410, 1488, 1491, 1493, 1497, 1508, 1509, 1515, 1570, 1611, 1702, 3015, 3017, 3021, 3027, 3038, 3044, 3060, 3064, 3070, 3072, 3076, 3087, 3099, 3142, 3161, 3283, 3842
Zero-point energy: 752.9 kJ/mol
Entropy at 298.15 K (vibrations below 60 cm^-1 counted as 60): 552.9 J/(mol K)
Rotational constants (GHz): 0.634, 0.188, 0.181

35
O/N=C\C1(COc2nc(F)cs2)CCCCCC1 C12H17FN2O2S
H -1.44 -1.42 -0.60
H -2.53 0.85 -1.59
F 4.51 -2.75 2.74
C 0.08 -0.04 -2.13
C -2.68 0.35 -0.63
C -3.15 1.36 0.42
H -3.25 0.84 1.37
H 2.02 -0.04 -0.19
C -0.02 1.76 -0.37
N 1.01 0.30 -2.93
C -2.25 2.57 0.61
C 1.05 -0.40 0.14
O 2.01 1.05 -2.30
C -1.42 -0.40 -0.20
C -0.09 0.24 -0.64
H -1.42 -0.51 0.88
H -0.40 2.30 -1.24
H -3.48 -0.37 -0.79
C 3.56 -3.06 1.86
C 3.32 -4.31 1.41
H -4.15 1.71 0.16
H -0.68 1.55 1.70
H -2.30 3.21 -0.28
O 1.00 -1.83 -0.08
N 2.79 -2.03 1.40
H 3.82 -5.22 1.65
H 0.93 -0.21 1.20
S 2.00 -4.23 0.29
H -2.64 3.17 1.43
H -0.29 3.18 1.20
H 1.03 2.04 -0.29
C -0.78 2.26 0.87
H 2.63 1.21 -3.02
C 1.92 -2.52 0.57
H -0.69 -0.62 -2.62